Calculated proton affinities of C=CC(=O)OCC#CC (gas phase, 298.15 K, ±0.02 eV)

ion formed: atom; proton affinity (eV)
C=CC(=[OH+])OCC#CC: O; 8.813
C=CC(=O)[OH+]CC#CC: O; 7.909